Calculated tautomeric equilibria (isolated molecules, 298.15 K, machine-learned potential, ±3 kJ/mol)

| tautomer A | tautomer B | ΔH (A to B) (kJ/mol) | ΔG (A to B) (kJ/mol) | B at equilibrium (%) |
| --- | --- | --- | --- | --- |
| N=C(O)C(OC(F)(F)F)C(=O)c1cccnn1 | NC(=O)C(OC(F)(F)F)C(=O)c1cccnn1 | -54.0 | -55.2 | >99 |
| N=C(O)C(OC(F)(F)F)=C(O)c1cccnn1 | NC(=O)C(OC(F)(F)F)C(=O)c1cccnn1 | -58.5 | -64.4 | >99 |
| NC(O)=C(OC(F)(F)F)C(=O)c1cccnn1 | NC(=O)C(OC(F)(F)F)C(=O)c1cccnn1 | -20.6 | -24.1 | >99 |
| NC(=O)C(OC(F)(F)F)=C(O)c1cccnn1 | NC(=O)C(OC(F)(F)F)C(=O)c1cccnn1 | -4.9 | -10.1 | 98 |
| OC(=NC1CS1)c1ccccc1 | O=C(NC1CS1)c1ccccc1 | -38.8 | -41.1 | >99 |
| CC(C)(C)c1csc(C(=N)O)n1 | CC(C)(C)c1csc(C(N)=O)n1 | -51.3 | -53.9 | >99 |